Calculated positions (bohr), relaxed molecules. Atoms in the order of the SMILES, hydrogens last

atom x y z
C1 -2.079 4.626 -4.855
S2 0.211 2.259 -4.007
C3 -1.592 0.468 -1.703
C4 -2.132 1.930 0.725
C5 0.405 1.958 2.105
C6 1.690 -0.555 1.354
S7 1.817 -2.590 4.112
C8 3.358 -5.235 2.642
O9 -0.820 -3.401 4.637
C10 0.067 -1.704 -0.765
H11 -2.507 5.871 -3.278
H12 -1.254 5.739 -6.373
H13 -3.807 3.744 -5.536
H14 -3.306 -0.211 -2.626
H15 -2.894 3.814 0.404
H16 -3.509 0.857 1.825
H17 1.562 3.528 1.456
H18 0.172 2.136 4.144
H19 3.651 -0.261 0.789
H20 3.577 -6.672 4.093
H21 5.202 -4.653 1.940
H22 2.171 -5.947 1.123
H23 -1.170 -3.141 0.053
H24 1.191 -2.563 -2.259

SMILES: CS[C@@H]1CC[C@@H]([S@](C)=O)C1


atom x y z
C1 -0.424 -3.759 -3.751
C2 0.532 -3.757 -1.423
C3 1.660 -1.486 -0.154
N4 0.674 -1.028 2.365
C5 -1.829 -0.324 2.720
C6 -3.468 0.472 0.958
C7 -6.050 1.432 1.616
C8 -6.216 4.294 1.344
O9 -4.517 5.544 2.990
P10 5.153 -1.839 0.208
C11 6.060 -2.106 -3.125
C12 5.934 1.497 0.747
H13 -1.177 -5.460 -4.592
H14 -0.478 -2.050 -4.875
H15 0.553 -5.490 -0.325
H16 1.305 0.195 -1.306
H17 1.347 -2.223 3.686
H18 -2.415 -0.385 4.683
H19 -2.926 0.505 -1.015
H20 -7.473 0.569 0.394
H21 -6.512 0.929 3.562
H22 -5.848 4.829 -0.622
H23 -8.098 4.960 1.840
H24 -2.923 4.683 2.841
H25 5.533 -3.952 -3.858
H26 5.177 -0.644 -4.284
H27 8.106 -1.914 -3.257
H28 7.979 1.705 0.874
H29 5.228 2.700 -0.770
H30 5.109 2.105 2.530

SMILES: C=C[C@@H](N/C=C/CCO)P(C)C


atom x y z
C1 1.838 4.261 6.829
C2 2.650 2.710 4.703
C3 3.307 1.412 2.940
C4 4.214 -0.069 0.850
N5 2.942 -1.610 -0.502
C6 0.284 -1.971 0.047
C7 -1.373 -1.316 -2.243
C8 -0.679 -2.982 -4.491
C9 -4.119 -1.787 -1.497
C10 -1.021 1.461 -2.930
H11 2.048 3.224 8.594
H12 2.967 5.974 6.952
H13 -0.138 4.795 6.627
H14 6.199 0.170 0.386
H15 0.029 -3.974 0.487
H16 -0.344 -0.866 1.682
H17 -1.859 -2.516 -6.116
H18 1.294 -2.722 -5.015
H19 -0.965 -4.974 -4.043
H20 -4.410 -3.758 -0.961
H21 -5.373 -1.364 -3.076
H22 -4.671 -0.597 0.094
H23 -1.455 2.677 -1.321
H24 0.916 1.839 -3.515
H25 -2.275 1.980 -4.483

SMILES: CC#C/C=N\CC(C)(C)C


atom x y z
C1 -4.427 2.589 -6.648
O2 -5.082 1.465 -4.276
C3 -3.244 0.068 -3.230
O4 -1.214 -0.265 -4.206
C5 -4.059 -0.927 -0.678
C6 -2.526 -3.136 0.184
C7 -0.397 -2.920 1.494
O8 0.460 -0.561 2.210
P9 3.379 -0.127 2.877
O10 4.678 -2.490 3.435
O11 3.271 1.925 4.997
C12 2.641 1.111 7.505
O13 4.435 1.537 0.682
C14 4.850 0.333 -1.725
H15 -4.025 1.131 -8.039
H16 -6.057 3.692 -7.205
H17 -2.773 3.788 -6.435
H18 -6.062 -1.379 -0.768
H19 -3.850 0.650 0.635
H20 -3.123 -5.020 -0.320
H21 0.771 -4.482 2.092
H22 2.897 2.740 8.717
H23 0.681 0.489 7.572
H24 3.886 -0.416 8.085
H25 5.761 1.737 -2.906
H26 3.052 -0.223 -2.555
H27 6.076 -1.297 -1.485

SMILES: COC(=O)C/C=C\OP(=O)(OC)OC


atom x y z
C1 -3.693 -2.050 -3.827
C2 -2.856 -2.288 -1.084
C3 -0.333 -1.017 -0.505
C4 -0.409 1.836 -0.935
C5 2.117 3.076 -0.320
C6 3.038 2.462 2.328
Br7 0.924 4.227 4.835
C8 3.014 -0.360 2.845
C9 0.482 -1.572 2.208
H10 -5.410 -3.132 -4.168
H11 -2.238 -2.763 -5.102
H12 -4.079 -0.097 -4.342
H13 -2.705 -4.289 -0.592
H14 -4.300 -1.490 0.160
H15 1.096 -1.818 -1.781
H16 -0.908 2.263 -2.887
H17 -1.886 2.653 0.260
H18 2.022 5.116 -0.579
H19 3.557 2.358 -1.624
H20 4.900 3.259 2.663
H21 3.544 -0.724 4.801
H22 4.484 -1.189 1.645
H23 -0.962 -0.857 3.501
H24 0.601 -3.611 2.502

SMILES: CC[C@H]1CC[C@@H](Br)CC1


atom x y z
N1 1.235 3.575 0.213
C2 -0.267 1.360 -0.324
C3 -0.565 -0.452 1.884
C4 -1.156 -2.920 0.532
O5 0.220 -2.810 -1.817
C6 0.769 -0.378 -2.386
O7 1.918 0.224 -4.237
H8 1.479 4.578 -1.397
H9 2.986 3.039 0.769
H10 -2.132 1.975 -0.970
H11 -2.023 0.105 3.215
H12 1.230 -0.600 2.892
H13 -0.529 -4.599 1.530
H14 -3.163 -3.094 0.096

SMILES: N[C@@H]1CCOC1=O